Calculated bond lengths and angles (isolated molecules, atoms numbered as in the SMILES, hydrogens last):

COC(=O)[C@@H]1CCC[C@H]([N+](=O)[O-])C1:

| bond | length (Å) |
| --- | --- |
| C1-O2 | 1.433 |
| O2-C3 | 1.343 |
| C3=O4 | 1.204 |
| C3-C5 | 1.509 |
| C5-C6 | 1.534 |
| C6-C7 | 1.524 |
| C7-C8 | 1.525 |
| C8-C9 | 1.520 |
| C9-N10 | 1.502 |
| N10=O11 | 1.222 |
| N10-O12 | 1.221 |
| C9-C13 | 1.520 |
| C13-C5 | 1.524 |

| angle | value (degrees) |
| --- | --- |
| C1-O2-C3 | 114.4 |
| O2-C3-O4 | 123.5 |
| O2-C3-C5 | 111.0 |
| O4-C3-C5 | 125.4 |
| C3-C5-C6 | 110.2 |
| C3-C5-C13 | 110.4 |
| C6-C5-C13 | 110.9 |
| C5-C6-C7 | 110.6 |
| C6-C7-C8 | 111.3 |
| C7-C8-C9 | 109.5 |
| C8-C9-N10 | 109.5 |
| C8-C9-C13 | 111.9 |
| N10-C9-C13 | 108.9 |
| C9-N10-O11 | 117.5 |

COC(=O)[C@@H]1CCC[C@@H](c2ccccc2)C1:

| bond | length (Å) |
| --- | --- |
| C1-O2 | 1.431 |
| O2-C3 | 1.345 |
| C3=O4 | 1.206 |
| C3-C5 | 1.516 |
| C5-C6 | 1.533 |
| C6-C7 | 1.524 |
| C7-C8 | 1.525 |
| C8-C9 | 1.531 |
| C9-C10 | 1.508 |
| C10:C11 | 1.397 |
| C11:C12 | 1.390 |
| C12:C13 | 1.391 |
| C13:C14 | 1.389 |
| C14:C15 | 1.392 |
| C9-C16 | 1.534 |
| C16-C5 | 1.527 |
| C15:C10 | 1.394 |

| angle | value (degrees) |
| --- | --- |
| C1-O2-C3 | 114.4 |
| O2-C3-O4 | 122.7 |
| O2-C3-C5 | 111.5 |
| O4-C3-C5 | 125.7 |
| C3-C5-C6 | 112.0 |
| C3-C5-C16 | 111.0 |
| C6-C5-C16 | 110.9 |
| C5-C6-C7 | 111.0 |
| C6-C7-C8 | 110.9 |
| C7-C8-C9 | 111.4 |
| C8-C9-C10 | 112.0 |
| C8-C9-C16 | 110.6 |
| C10-C9-C16 | 111.3 |
| C9-C10-C11 | 121.3 |

COC(=O)[C@@H]1CCC[C@H](c2ccccc2)C1:

| bond | length (Å) |
| --- | --- |
| C1-O2 | 1.431 |
| O2-C3 | 1.345 |
| C3=O4 | 1.205 |
| C3-C5 | 1.507 |
| C5-C6 | 1.523 |
| C6-C7 | 1.524 |
| C7-C8 | 1.524 |
| C8-C9 | 1.530 |
| C9-C10 | 1.508 |
| C10:C11 | 1.394 |
| C11:C12 | 1.392 |
| C12:C13 | 1.389 |
| C13:C14 | 1.391 |
| C14:C15 | 1.389 |
| C9-C16 | 1.531 |
| C16-C5 | 1.535 |
| C15:C10 | 1.397 |

| angle | value (degrees) |
| --- | --- |
| C1-O2-C3 | 114.5 |
| O2-C3-O4 | 123.1 |
| O2-C3-C5 | 111.2 |
| O4-C3-C5 | 125.6 |
| C3-C5-C6 | 111.6 |
| C3-C5-C16 | 108.8 |
| C6-C5-C16 | 110.7 |
| C5-C6-C7 | 110.6 |
| C6-C7-C8 | 111.3 |
| C7-C8-C9 | 111.1 |
| C8-C9-C10 | 112.6 |
| C8-C9-C16 | 110.3 |
| C10-C9-C16 | 111.2 |
| C9-C10-C11 | 120.5 |

CO[C@@H]1CCC[C@@H](C(C)=O)C1:

| bond | length (Å) |
| --- | --- |
| C1-O2 | 1.408 |
| O2-C3 | 1.422 |
| C3-C4 | 1.526 |
| C4-C5 | 1.524 |
| C5-C6 | 1.525 |
| C6-C7 | 1.536 |
| C7-C8 | 1.516 |
| C8-C9 | 1.507 |
| C8=O10 | 1.213 |
| C7-C11 | 1.524 |
| C11-C3 | 1.518 |

| angle | value (degrees) |
| --- | --- |
| C1-O2-C3 | 113.7 |
| O2-C3-C4 | 112.3 |
| O2-C3-C11 | 106.4 |
| C4-C3-C11 | 110.8 |
| C3-C4-C5 | 111.2 |
| C4-C5-C6 | 110.8 |
| C5-C6-C7 | 110.9 |
| C6-C7-C8 | 108.7 |
| C6-C7-C11 | 110.4 |
| C8-C7-C11 | 111.7 |
| C7-C8-C9 | 116.5 |
| C7-C8-O10 | 121.8 |
| C9-C8-O10 | 121.7 |
| C7-C11-C3 | 111.4 |

CO[C@@H]1CCC[C@H](C2CC2)C1:

| bond | length (Å) |
| --- | --- |
| C1-O2 | 1.408 |
| O2-C3 | 1.418 |
| C3-C4 | 1.516 |
| C4-C5 | 1.525 |
| C5-C6 | 1.524 |
| C6-C7 | 1.526 |
| C7-C8 | 1.506 |
| C8-C9 | 1.500 |
| C9-C10 | 1.507 |
| C7-C11 | 1.529 |
| C11-C3 | 1.523 |
| C10-C8 | 1.501 |

| angle | value (degrees) |
| --- | --- |
| C1-O2-C3 | 113.4 |
| O2-C3-C4 | 107.2 |
| O2-C3-C11 | 112.3 |
| C4-C3-C11 | 110.7 |
| C3-C4-C5 | 111.1 |
| C4-C5-C6 | 111.3 |
| C5-C6-C7 | 111.4 |
| C6-C7-C8 | 111.7 |
| C6-C7-C11 | 110.3 |
| C8-C7-C11 | 111.1 |
| C7-C8-C9 | 119.5 |
| C7-C8-C10 | 119.6 |
| C9-C8-C10 | 60.3 |
| C8-C9-C10 | 59.9 |

CO[C@@H]1CCC[C@H](C=O)C1:

| bond | length (Å) |
| --- | --- |
| C1-O2 | 1.409 |
| O2-C3 | 1.421 |
| C3-C4 | 1.526 |
| C4-C5 | 1.525 |
| C5-C6 | 1.526 |
| C6-C7 | 1.525 |
| C7-C8 | 1.514 |
| C8=O9 | 1.207 |
| C7-C10 | 1.531 |
| C10-C3 | 1.519 |

| angle | value (degrees) |
| --- | --- |
| C1-O2-C3 | 114.4 |
| O2-C3-C4 | 112.7 |
| O2-C3-C10 | 105.1 |
| C4-C3-C10 | 110.6 |
| C3-C4-C5 | 111.2 |
| C4-C5-C6 | 111.0 |
| C5-C6-C7 | 111.5 |
| C6-C7-C8 | 112.2 |
| C6-C7-C10 | 112.0 |
| C8-C7-C10 | 111.5 |
| C7-C8-O9 | 124.3 |
| C7-C10-C3 | 111.4 |